**Calculated bond lengths and angles (gas phase, atoms numbered as in the SMILES, hydrogens last)**

O=C(O)C/C=C\C(=O)OCCCl:

| bond | length (Å) |
| --- | --- |
| O1=C2 | 1.203 |
| C2-O3 | 1.347 |
| C2-C4 | 1.504 |
| C4-C5 | 1.494 |
| C5=C6 | 1.338 |
| C6-C7 | 1.472 |
| C7=O8 | 1.209 |
| C7-O9 | 1.350 |
| O9-C10 | 1.434 |
| C10-C11 | 1.513 |
| C11-Cl12 | 1.780 |

| angle | value (degrees) |
| --- | --- |
| O1-C2-O3 | 122.7 |
| O1-C2-C4 | 126.3 |
| O3-C2-C4 | 110.9 |
| C2-C4-C5 | 112.2 |
| C4-C5-C6 | 126.0 |
| C5-C6-C7 | 123.0 |
| C6-C7-O8 | 126.0 |
| C6-C7-O9 | 110.7 |
| O8-C7-O9 | 123.3 |
| C7-O9-C10 | 115.4 |
| O9-C10-C11 | 109.9 |
| C10-C11-Cl12 | 108.7 |

O=C(O)C/C=C\C(=O)OC[N+](=O)[O-]:

| bond | length (Å) |
| --- | --- |
| O1=C2 | 1.203 |
| C2-O3 | 1.345 |
| C2-C4 | 1.505 |
| C4-C5 | 1.494 |
| C5=C6 | 1.338 |
| C6-C7 | 1.466 |
| C7=O8 | 1.203 |
| C7-O9 | 1.372 |
| O9-C10 | 1.384 |
| C10-N11 | 1.513 |
| N11=O12 | 1.213 |
| N11-O13 | 1.219 |

| angle | value (degrees) |
| --- | --- |
| O1-C2-O3 | 122.9 |
| O1-C2-C4 | 126.2 |
| O3-C2-C4 | 110.9 |
| C2-C4-C5 | 112.1 |
| C4-C5-C6 | 126.1 |
| C5-C6-C7 | 122.7 |
| C6-C7-O8 | 127.5 |
| C6-C7-O9 | 110.4 |
| O8-C7-O9 | 122.2 |
| C7-O9-C10 | 114.6 |
| O9-C10-N11 | 111.2 |
| C10-N11-O12 | 118.9 |
| C10-N11-O13 | 114.2 |
| O12-N11-O13 | 126.9 |

O=C(O)CCOC(=O)/C=C/C(F)(F)F:

| bond | length (Å) |
| --- | --- |
| O1=C2 | 1.201 |
| C2-O3 | 1.347 |
| C2-C4 | 1.506 |
| C4-C5 | 1.506 |
| C5-O6 | 1.437 |
| O6-C7 | 1.340 |
| C7=O8 | 1.204 |
| C7-C9 | 1.484 |
| C9=C10 | 1.329 |
| C10-C11 | 1.492 |
| C11-F12 | 1.334 |
| C11-F13 | 1.338 |
| C11-F14 | 1.338 |

| angle | value (degrees) |
| --- | --- |
| O1-C2-O3 | 123.1 |
| O1-C2-C4 | 125.5 |
| O3-C2-C4 | 111.4 |
| C2-C4-C5 | 112.0 |
| C4-C5-O6 | 106.6 |
| C5-O6-C7 | 114.6 |
| O6-C7-O8 | 124.2 |
| O6-C7-C9 | 110.6 |
| O8-C7-C9 | 125.2 |
| C7-C9-C10 | 119.5 |
| C9-C10-C11 | 122.8 |
| C10-C11-F12 | 112.9 |
| C10-C11-F13 | 110.8 |
| C10-C11-F14 | 110.8 |